Electron affinities of radicals, computed (isolated molecules, 298.15 K, machine-learned potential, ±2 kJ/mol)

| radical | anion | electron affinity (kJ/mol) |
| --- | --- | --- |
| C=CCC=Cc1cccc([NH])c1 | C=CCC=Cc1cccc([NH-])c1 | 168 |
| COC1=C[N]c2ccccc21 | COc1c[n-]c2ccccc12 | 199 |
| CS[CH]C(=O)CN(C)C | CS[CH-]C(=O)CN(C)C | 185 |
| CSCC(=O)[CH]N(C)C | CSCC(=O)[CH-]N(C)C | 133 |
| C=CNC([CH]C(=O)O)C=C | C=CNC(C=C)[CH-]C(=O)O | 217 |
| C=CNC(C=C)CC([O])=O | C=CNC(C=C)CC(=O)[O-] | 372 |
| [CH2]C(=O)OOCc1ccc(Cl)cc1 | [CH2-]C(=O)OOCc1ccc(Cl)cc1 | 221 |
| [O]CCc1ccc2cnnc(C(F)(F)F)c2n1 | [O-]CCc1ccc2cnnc(C(F)(F)F)c2n1 | 268 |